Distorted molecules: calculated positions (Å), displacements from the relaxed shape (Å), forces (eV/Å, ±0.009) and work on the way back, half of force times distance (eV); atoms in the order of the SMILES, hydrogens last

CO[C@@H]1C(=O)OC[C@H]1[S@](C)=O:

atom  x (Å)  y (Å)  z (Å)  dx (Å)  dy (Å)  dz (Å)  Fx (eV/Å)  Fy (eV/Å)  Fz (eV/Å)  work (eV)
C1    -1.41  0.21   -2.27  -0.13   0.05    0.00    -0.61      -6.96      1.17       0.13
O2    -0.59  0.68   -1.31  -0.03   -0.03   -0.14   0.85       2.16       4.00       0.33
C3    -0.64  0.03   -0.01  0.03    0.08    0.00    -2.46      -5.57      -3.13      0.26
C4    -2.12  0.07   0.71   -0.14   -0.09   -0.04   20.25      -1.44      5.92       1.47
O5    -3.09  0.29   0.37   -0.02   -0.02   0.09    -16.95     2.86       -6.09      0.13
O6    -1.70  0.20   2.05   0.04    0.03    -0.03   -1.72      -0.33      1.27       0.06
C7    -0.34  0.03   2.34   0.00    0.03    0.01    -0.11      -2.17      -0.23      0.03
C8    0.37   0.21   1.07   0.00    -0.14   0.05    1.34       8.46       -2.86      0.66
S9    1.88   -0.66  0.76   -0.04   -0.06   -0.15   4.34       12.63      8.15       1.08
C10   2.39   0.23   -0.54  -0.11   0.12    0.09    1.08       -8.87      -5.33      0.83
O11   1.38   -1.87  0.63   -0.13   0.13    0.01    -4.19      -14.40     -3.41      0.68
H12   -0.97  -0.97  -2.34  -0.06   -0.12   0.15    -1.34      2.39       -0.87      0.17
H13   -1.28  0.72   -3.14  -0.19   -0.08   -0.02   0.69       1.47       -2.38      0.10
H14   -2.52  -0.01  -2.15  -0.17   -0.13   -0.09   1.14       0.93       0.79       0.19
H15   -0.44  -1.26  -0.29  0.13    -0.13   -0.07   -0.93      3.13       0.57       0.28
H16   -0.09  0.58   3.23   -0.02   -0.08   0.08    0.20       0.41       -0.30      0.03
H17   -0.10  -1.03  2.50   0.05    0.01    -0.12   -0.63      -0.12      0.84       0.07
H18   0.67   1.55   0.83   0.08    0.14    -0.12   -0.64      -3.51      1.04       0.33
H19   2.83   1.07   -0.52  0.12    -0.10   -0.04   1.95       6.69       0.67       0.23
H20   3.39   -0.41  -0.80  -0.03   0.01    0.07    -1.63      0.94       0.72       -0.05
H21   1.86   -0.15  -1.40  0.10    -0.12   0.00    -0.63      1.30       -0.55      0.11

Sum of the work: 7.13 eV. Energy above the relaxed shape: 7.42 eV

C=CBCC(=C)C:

atom  x (Å)  y (Å)  z (Å)  dx (Å)  dy (Å)  dz (Å)  Fx (eV/Å)  Fy (eV/Å)  Fz (eV/Å)  work (eV)
C1    -1.69  -0.25  -2.62  -0.03   0.00    -0.03   0.02       0.32       0.73       0.01
C2    -0.91  -0.24  -1.52  -0.04   0.03    -0.01   1.98       -0.78      -0.11      0.05
B3    -1.44  0.04   -0.12  0.00    -0.02   0.00    -1.09      0.64       0.16       0.01
C4    -0.59  0.05   1.20   0.02    0.00    -0.01   -0.75      -0.50      0.35       0.01
C5    0.88   -0.05  1.07   0.00    0.02    0.00    1.32       -2.59      0.01       0.03
C6    1.53   -1.25  1.26   -0.01   -0.04   -0.04   0.64       3.63       -0.62      0.06
C7    1.58   1.17   0.59   0.00    0.00    -0.01   1.28       -0.16      -0.31      0.00
H8    -1.29  -0.48  -3.59  0.00    0.00    0.00    -0.18      -0.02      -0.27      0.00
H9    -2.74  0.03   -2.49  -0.03   0.03    0.02    0.18       -0.19      -0.33      0.01
H10   0.19   -0.53  -1.60  0.01    0.00    0.04    -1.51      0.39       -0.21      0.01
H11   -2.63  0.30   -0.03  -0.01   0.00    0.02    0.54       -0.20      0.05       0.00
H12   -0.98  -0.82  1.78   0.03    -0.02   -0.01   0.16       0.37       -0.24      0.00
H13   -0.86  0.92   1.80   0.01    -0.01   0.00    -0.15      0.18       0.05       0.00
H14   2.61   -1.29  1.16   0.00    -0.01   0.01    -0.30      -0.03      -0.13      0.00
H15   1.05   -2.09  1.63   0.03    0.01    -0.01   -1.07      -1.58      0.58       0.03
H16   1.17   1.50   -0.37  -0.01   0.00    -0.01   0.13       0.01       0.12       0.00
H17   2.68   1.01   0.50   0.03    0.01    0.01    -1.00      0.03       -0.11      0.02
H18   1.45   1.97   1.30   0.02    -0.01   -0.01   -0.22      0.48       0.28       0.01

Sum of the work: 0.24 eV. Energy above the relaxed shape: 0.27 eV

NC(=O)[C@@H]1CC[C@@H]1S:

atom  x (Å)  y (Å)  z (Å)  dx (Å)  dy (Å)  dz (Å)  Fx (eV/Å)  Fy (eV/Å)  Fz (eV/Å)  work (eV)
N1    1.33   1.77   -1.15  -0.07   0.01    -0.02   3.93       0.17       0.57       0.14
C2    1.09   0.80   -0.22  0.03    -0.05   -0.04   -4.03      4.02       -3.37      0.09
O3    1.94   0.25   0.30   0.04    0.00    -0.17   4.86       -3.53      3.44       0.20
C4    -0.33  0.60   0.01   0.09    -0.02   0.00    -5.23      3.01       -1.70      0.27
C5    -0.75  0.19   1.39   0.02    0.03    -0.05   -0.87      -0.92      1.68       0.06
C6    -0.78  -1.24  0.91   -0.06   0.07    -0.05   3.02       -1.17      -0.27      0.12
C7    -0.86  -0.73  -0.65  -0.02   0.07    -0.17   -5.62      2.92       8.75       0.59
S8    -0.05  -1.53  -1.72  -0.07   0.09    0.11    2.67       -4.31      -7.20      0.68
H9    2.35   1.87   -1.31  -0.01   0.07    0.09    -1.30      -0.07      0.01       0.00
H10   0.78   2.12   -1.85  0.07    0.05    -0.06   -1.71      0.44       -1.07      0.02
H11   -1.08  1.50   -0.38  -0.09   0.05    0.03    2.49       -1.65      0.65       0.14
H12   -0.07  0.44   2.21   0.00    0.00    0.00    0.12       -0.13      -0.17      0.00
H13   -1.79  0.35   1.79   -0.01   -0.12   0.08    1.06       0.81       -1.09      0.10
H14   -1.40  -1.91  1.45   0.09    0.09    0.14    -0.92      -0.56      -0.42      0.10
H15   0.26   -1.70  0.94   -0.01   0.03    -0.20   -1.10      0.56       0.22       0.01
H16   -2.03  -0.69  -0.75  -0.15   0.08    0.05    2.53       0.10       -0.86      0.21
H17   1.20   -1.66  -1.30  -0.02   -0.02   -0.07   0.11       0.32       0.83       0.03

Sum of the work: 2.75 eV. Energy above the relaxed shape: 2.60 eV

C=C[C@@H](O/C=C/S)c1ccco1:

atom  x (Å)  y (Å)  z (Å)  dx (Å)  dy (Å)  dz (Å)  Fx (eV/Å)  Fy (eV/Å)  Fz (eV/Å)  work (eV)
C1    0.15   3.09   0.89   -0.09   0.14    0.04    -0.31      -7.99      -1.16      0.57
C2    -0.51  2.22   -0.04  -0.06   -0.13   0.08    1.56       8.70       -0.44      0.63
C3    -0.54  0.82   -0.37  0.04    -0.04   -0.08   1.68       -1.03      3.69       0.09
O4    -0.15  0.60   -1.65  0.08    0.00    0.00    -1.19      -2.31      -1.90      0.05
C5    -0.77  -0.62  -2.15  -0.18   -0.01   0.00    4.83       1.68       -3.18      0.44
C6    -1.31  -1.62  -1.48  -0.13   0.00    0.03    0.73       1.04       -2.11      0.08
S7    -1.53  -3.12  -2.21  0.10    0.04    0.03    -0.47      -2.54      -2.29      0.11
C8    0.36   -0.04  0.77   0.10    -0.10   0.12    -27.26     11.50      -6.76      2.34
C9    1.43   -0.25  0.65   -0.14   0.02    -0.02   29.72      -6.86      -2.33      2.13
C10   1.72   -1.09  1.88   -0.04   -0.01   0.05    -1.72      0.58       -1.16      0.00
C11   0.38   -1.14  2.31   -0.17   0.05    -0.11   7.32       -7.21      10.04      1.35
O12   -0.42  -0.37  1.76   -0.03   0.13    0.05    -3.64      0.70       -0.66      -0.08
H13   0.33   4.08   0.95   0.07    0.05    0.03    -0.44      2.82       -0.49      -0.05
H14   0.77   2.47   1.55   -0.02   0.09    -0.04   -0.15      0.54       0.48       -0.02
H15   -0.88  2.99   -0.85  0.12    0.06    0.00    -0.14      -2.19      0.99       0.07
H16   -1.57  0.62   -0.26  0.06    0.04    -0.13   -1.49      -1.16      0.35       0.09
H17   -0.20  -0.90  -3.21  0.13    -0.23   -0.01   -2.04      1.21       2.73       0.29
H18   -1.51  -1.61  -0.49  -0.08   -0.03   -0.04   -0.83      0.06       2.95       0.03
H19   -1.18  -2.95  -3.60  -0.01   -0.07   -0.13   -0.37      0.31       2.19       0.15
H20   2.35   -0.14  -0.14  0.04    -0.17   -0.08   -3.26      0.27       1.89       0.16
H21   2.73   -1.45  2.18   0.05    0.08    0.00    -1.70      0.00       -0.01      0.04
H22   0.25   -1.74  3.37   0.06    -0.05   0.07    -0.86      1.87       -2.82      0.17

Sum of the work: 8.65 eV. Energy above the relaxed shape: 8.15 eV

C[S@@](=O)c1ncccc1S:

atom  x (Å)  y (Å)  z (Å)  dx (Å)  dy (Å)  dz (Å)  Fx (eV/Å)  Fy (eV/Å)  Fz (eV/Å)  work (eV)
C1    2.46   -0.74  -0.22  0.00    0.00    0.00    -0.05      -0.02      -0.04      0.00
S2    1.42   -0.90  1.24   0.00    0.00    0.00    0.10       0.22       0.06       0.00
O3    1.88   0.14   2.19   0.00    0.00    0.00    0.02       -0.07      0.02       0.00
C4    -0.09  -0.37  0.42   0.00    0.00    0.00    2.29       0.70       1.21       0.00
N5    -0.80  -1.42  0.01   0.00    0.00    0.00    5.35       0.57       2.94       0.00
C6    -1.80  -0.94  -0.51  0.16    0.26    0.10    -7.67      -13.46     -4.74      2.60
C7    -2.46  0.08   -0.81  0.00    0.00    0.00    -1.63      7.78       -0.52      0.00
C8    -1.72  1.17   -0.38  0.00    0.00    0.00    -0.24      1.81       -0.03      0.00
C9    -0.49  0.97   0.24   0.00    0.00    0.00    0.10       -0.09      0.08       0.00
S10   0.46   2.39   0.66   0.00    0.00    0.00    0.06       0.08       0.01       0.00
H11   2.10   -1.43  -0.98  0.00    0.00    0.00    0.01       0.01       0.01       0.00
H12   2.43   0.29   -0.57  0.00    0.00    0.00    0.00       -0.01      0.01       0.00
H13   3.47   -1.02  0.08   0.00    0.00    0.00    0.02       -0.01      0.01       0.00
H14   -2.50  -2.07  -0.93  0.00    0.00    0.00    1.36       2.93       0.87       0.00
H15   -3.42  0.22   -1.30  0.00    0.00    0.00    0.18       -0.60      0.06       0.00
H16   -2.08  2.18   -0.53  0.00    0.00    0.00    0.12       0.17       0.06       0.00
H17   1.30   1.73   1.49   0.00    0.00    0.00    -0.02      0.00       0.02       0.00

Sum of the work: 2.60 eV. Energy above the relaxed shape: 3.04 eV

FC(F)[C@@H]1OCOO1:

atom  x (Å)  y (Å)  z (Å)  dx (Å)  dy (Å)  dz (Å)  Fx (eV/Å)  Fy (eV/Å)  Fz (eV/Å)  work (eV)
F1    -1.39  1.80   -0.80  0.07    -0.01   -0.01   -1.32      2.04       -0.13      0.06
C2    -1.56  0.53   -0.43  -0.13   0.01    -0.06   6.24       1.19       2.38       0.47
F3    -2.61  0.32   0.31   -0.04   0.04    0.00    -0.49      -0.23      -0.44      -0.01
C4    -0.15  0.32   0.53   0.11    -0.03   -0.05   -5.84      2.84       4.14       0.47
O5    1.13   0.79   0.04   0.19    0.12    0.11    -2.18      -3.84      0.08       0.43
C6    1.68   -0.55  -0.18  0.05    0.01    0.02    -1.67      -0.05      1.33       0.03
O7    0.68   -1.53  -0.09  0.06    0.01    0.04    -1.21      -0.72      -0.64      0.05
O8    -0.34  -1.09  0.96   -0.20   -0.09   -0.03   3.79       2.30       -1.59      0.46
H9    -1.28  0.05   -1.31  0.09    0.19    -0.08   -1.26      -2.29      -1.48      0.22
H10   -0.51  1.01   1.69   -0.10   0.07    0.21    1.34       -1.88      -3.54      0.50
H11   2.34   -0.76  0.58   0.00    -0.08   -0.03   1.93       0.15       2.04       0.04
H12   2.12   -0.81  -1.09  0.03    -0.17   0.09    0.67       0.49       -2.16      0.13

Sum of the work: 2.85 eV. Energy above the relaxed shape: 3.28 eV